## Bonds broken and formed (computed, gas phase, 298.15 K, bond dissociation enthalpies in kcal/mol, from a machine-learned potential, ±0.7 kcal/mol)

O=C(O)Cc1ncccc1Cc1ccccc1 + hydrogen peroxide (OO) → O=C(O)Cc1ncccc1O + benzyl alcohol (OCc1ccccc1); broken C-C in O=C(O)Cc1ncccc1Cc1ccccc1 92.3, O-O in hydrogen peroxide (OO) 50.1; formed C-O in O=C(O)Cc1ncccc1O 114.4, C-O in benzyl alcohol (OCc1ccccc1) 81.3; ΔH 142.4 - 195.7 = -53.3 kcal/mol